Bond lengths and angles, computed (gas phase, atoms numbered as in the SMILES, hydrogens last):

CS(=O)(=O)Cc1cnc(OCCB(O)O)cn1:

bond: length (Å)
C1-S2: 1.764
S2=O3: 1.433
S2=O4: 1.435
S2-C5: 1.789
C5-C6: 1.493
C6:C7: 1.383
C7:N8: 1.341
N8:C9: 1.319
C9-O10: 1.335
O10-C11: 1.442
C11-C12: 1.513
C12-B13: 1.577
B13-O14: 1.360
B13-O15: 1.367
C9:C16: 1.409
C16:N17: 1.318
N17:C6: 1.347

angle: value (degrees)
C1-S2-O3: 108.4
C1-S2-O4: 108.3
C1-S2-C5: 104.1
O3-S2-O4: 120.1
O3-S2-C5: 107.1
O4-S2-C5: 107.7
S2-C5-C6: 113.2
C5-C6-C7: 122.0
C5-C6-N17: 117.1
C7-C6-N17: 120.8
C6-C7-N8: 122.5
C7-N8-C9: 116.2
N8-C9-O10: 121.4
N8-C9-C16: 122.0

O=C(O)[C@@H]1NC(=O)[C@H]1F:

bond: length (Å)
O1=C2: 1.200
C2-O3: 1.343
C2-C4: 1.506
C4-N5: 1.451
N5-C6: 1.372
C6=O7: 1.196
C6-C8: 1.548
C8-F9: 1.360
C8-C4: 1.553

angle: value (degrees)
O1-C2-O3: 124.2
O1-C2-C4: 125.0
O3-C2-C4: 110.7
C2-C4-N5: 114.6
C2-C4-C8: 115.2
N5-C4-C8: 87.5
C4-N5-C6: 96.4
N5-C6-O7: 133.8
N5-C6-C8: 90.5
O7-C6-C8: 135.7
C6-C8-F9: 116.2
C6-C8-C4: 85.6
F9-C8-C4: 115.3

O=C1N[C@H](C(=O)O)[C@@H]1F:

bond: length (Å)
O1=C2: 1.195
C2-N3: 1.375
N3-C4: 1.452
C4-C5: 1.510
C5=O6: 1.199
C5-O7: 1.341
C4-C8: 1.557
C8-F9: 1.362
C8-C2: 1.549

angle: value (degrees)
O1-C2-N3: 133.9
O1-C2-C8: 135.7
N3-C2-C8: 90.4
C2-N3-C4: 96.1
N3-C4-C5: 114.5
N3-C4-C8: 87.3
C5-C4-C8: 113.0
C4-C5-O6: 124.9
C4-C5-O7: 110.5
O6-C5-O7: 124.6
C4-C8-F9: 115.2
C4-C8-C2: 85.2
F9-C8-C2: 114.9

C#CC[C@H](N)CN:

bond: length (Å)
C1#C2: 1.206
C2-C3: 1.461
C3-C4: 1.527
C4-N5: 1.453
C4-C6: 1.518
C6-N7: 1.462

angle: value (degrees)
C1-C2-C3: 177.9
C2-C3-C4: 111.9
C3-C4-N5: 109.4
C3-C4-C6: 110.3
N5-C4-C6: 108.5
C4-C6-N7: 109.7